Computed reaction thermochemistry (isolated molecules, 298.15 K, ±0.04 eV):

reaction: heat of reaction (eV) | Gibbs energy of reaction (eV) | log10 K
Clc1cc(C#CN2COCC3CCCCCC32)cs1 + hydrogen chloride, Cl → C(#CN1COCC2CCCCCC21)c1ccsc1 + chlorine, ClCl: 0.924 | 0.904 | -15.3
C(=CN1COCC2CCCCCC21)c1ccsc1 → C(#CN1COCC2CCCCCC21)c1ccsc1 + hydrogen, [H][H]: 1.849 | 1.434 | -24.2
O=[N+]([O-])c1cc(C#CN2COCC3CCCCCC32)cs1 + water, O → C(#CN1COCC2CCCCCC21)c1ccsc1 + nitric acid, O[N+](=O)[O-]: 0.999 | 0.930 | -15.7
C#CN1COCC2CCCCCC21 + Cc1ccsc1 → C(#CN1COCC2CCCCCC21)c1ccsc1 + methane, C: -0.313 | -0.196 | 3.3
C(=Cc1cccc2nc[nH]c12)COc1cnccn1 → C(#Cc1cccc2nc[nH]c12)COc1cnccn1 + hydrogen, [H][H]: 1.718 | 1.326 | -22.4
ClC(C#Cc1cccc2nc[nH]c12)Oc1cnccn1 + hydrogen chloride, Cl → C(#Cc1cccc2nc[nH]c12)COc1cnccn1 + chlorine, ClCl: 1.137 | 1.127 | -19.1
Clc1ccc(C#CCOc2cnccn2)c2[nH]cnc12 + hydrogen chloride, Cl → C(#Cc1cccc2nc[nH]c12)COc1cnccn1 + chlorine, ClCl: 1.151 | 1.139 | -19.2
O=[N+]([O-])c1cncc(OCC#Cc2cccc3nc[nH]c23)n1 + water, O → C(#Cc1cccc2nc[nH]c12)COc1cnccn1 + nitric acid, O[N+](=O)[O-]: 1.304 | 1.215 | -20.5
Clc1cc(C#Cc2nc[nH]n2)sn1 + hydrogen chloride, Cl → C(#Cc1ccns1)c1nc[nH]n1 + chlorine, ClCl: 1.234 | 1.202 | -20.3
C#Cc1nc[nH]n1 + Cc1ccns1 → C(#Cc1ccns1)c1nc[nH]n1 + methane, C: -0.327 | -0.227 | 3.8
O=[N+]([O-])c1cnsc1C#Cc1nc[nH]n1 + water, O → C(#Cc1ccns1)c1nc[nH]n1 + nitric acid, O[N+](=O)[O-]: 1.005 | 0.937 | -15.8
Clc1ccc(CCCn2nncc2C#Cc2cccnc2)cc1 + hydrogen chloride, Cl → C(#Cc1cnnn1CCCc1ccccc1)c1cccnc1 + chlorine, ClCl: 1.291 | 1.250 | -21.1
ClC(Cc1ccccc1)Cn1nncc1C#Cc1cccnc1 + hydrogen chloride, Cl → C(#Cc1cnnn1CCCc1ccccc1)c1cccnc1 + chlorine, ClCl: 1.240 | 1.209 | -20.4
C#Cc1cnnn1CCCc1ccccc1 + 3-methylpyridine, Cc1cccnc1 → C(#Cc1cnnn1CCCc1ccccc1)c1cccnc1 + methane, C: -0.432 | -0.268 | 4.5
Clc1ccccc1CCCn1nncc1C#Cc1cccnc1 + hydrogen chloride, Cl → C(#Cc1cnnn1CCCc1ccccc1)c1cccnc1 + chlorine, ClCl: 1.285 | 1.243 | -21.0
C#Cn1cccn1 + Cc1cccnn1 → C(#Cn1cccn1)c1cccnn1 + methane, C: -0.216 | -0.116 | 2.0
O=[N+]([O-])c1ccn(C#Cc2cccnn2)n1 + water, O → C(#Cn1cccn1)c1cccnn1 + nitric acid, O[N+](=O)[O-]: 1.058 | 0.986 | -16.7
Clc1ccn(C#Cc2cccnn2)n1 + hydrogen chloride, Cl → C(#Cn1cccn1)c1cccnn1 + chlorine, ClCl: 1.168 | 1.134 | -19.2
O=[N+]([O-])c1cnnc(C#Cn2cccn2)c1 + water, O → C(#Cn1cccn1)c1cccnn1 + nitric acid, O[N+](=O)[O-]: 1.089 | 1.021 | -17.3
C1=CCC(C23CCCCC2CCCC3)C(C2CCCCN2)C1 → C(=CC12CCCCC1CCCC2)C1CCCCN1 + 1,3-butadiene, C=CC=C: 1.020 | 0.322 | -5.4
C=CC1CCCCN1 + CC12CCCCC1CCCC2 → C(=CC12CCCCC1CCCC2)C1CCCCN1 + methane, C: -0.115 | -0.005 | 0.1
ClC1CCCC2(C=CC3CCCCN3)CCCCC12 + hydrogen chloride, Cl → C(=CC12CCCCC1CCCC2)C1CCCCN1 + chlorine, ClCl: 1.404 | 1.359 | -23.0
ClC1CCC2CCCCC2(C=CC2CCCCN2)C1 + hydrogen chloride, Cl → C(=CC12CCCCC1CCCC2)C1CCCCN1 + chlorine, ClCl: 1.136 | 1.131 | -19.1